Bond dissociation enthalpies, computed (gas phase, 298.15 K, from a machine-learned potential, ±2 kJ/mol)

**N#Cc1cnc(-c2ccccc2)nc1**

bond	radicals formed	bond dissociation enthalpy (kJ/mol)
C-C	[C]#N + [c]1cnc(-c2ccccc2)nc1	559
C-C	N#Cc1cn[c]nc1 + phenyl radical, [c]1ccccc1	499
C-H	N#Cc1[c]nc(-c2ccccc2)nc1 + hydrogen atom, [H]	449
C-H	N#Cc1cnc(-c2[c]cccc2)nc1 + hydrogen atom, [H]	477
C-H	N#Cc1cnc(-c2c[c]ccc2)nc1 + hydrogen atom, [H]	473
C-H	N#Cc1cnc(-c2cc[c]cc2)nc1 + hydrogen atom, [H]	472

**N#Cc1cnc(Br)nc1**

bond	radicals formed	bond dissociation enthalpy (kJ/mol)
C-C	[C]#N + Brc1nc[c]cn1	554
C-Br	N#Cc1cn[c]nc1 + bromine atom, [Br]	325
C-H	N#Cc1[c]nc(Br)nc1 + hydrogen atom, [H]	456

**N#Cc1cnc(C#N)nc1**

bond	radicals formed	bond dissociation enthalpy (kJ/mol)
C-C	[C]#N + N#Cc1nc[c]cn1	548
C-C	N#Cc1cn[c]nc1 + [C]#N	518
C-H	N#Cc1[c]nc(C#N)nc1 + hydrogen atom, [H]	458

**N#Cc1cnc(C(=O)O)nc1**

bond	radicals formed	bond dissociation enthalpy (kJ/mol)
C-C	[C]#N + O=C(O)c1nc[c]cn1	549
C-C	N#Cc1cn[c]nc1 + O=[C]O	408
C-O	N#Cc1cnc([C]=O)nc1 + hydroxyl radical, [OH]	453
C-H	N#Cc1[c]nc(C(=O)O)nc1 + hydrogen atom, [H]	459
O-H	N#Cc1cnc(C([O])=O)nc1 + hydrogen atom, [H]	461

**N#Cc1cnc(C(N)=O)nc1**

bond	radicals formed	bond dissociation enthalpy (kJ/mol)
C-C	[C]#N + NC(=O)c1nc[c]cn1	553
C-C	N#Cc1cn[c]nc1 + N[C]=O	403
C-N	N#Cc1cnc([C]=O)nc1 + amino radical, [NH2]	426
C-H	N#Cc1[c]nc(C(N)=O)nc1 + hydrogen atom, [H]	452
N-H	N#Cc1cnc(C([NH])=O)nc1 + hydrogen atom, [H]	485

**N#Cc1cnc(Cc2ccccc2)nc1**

bond	radicals formed	bond dissociation enthalpy (kJ/mol)
C-C	[C]#N + [c]1cnc(Cc2ccccc2)nc1	558
C-C	N#Cc1cn[c]nc1 + benzyl radical, [CH2]c1ccccc1	383
C-C	[CH2]c1ncc(C#N)cn1 + phenyl radical, [c]1ccccc1	388
C-H	N#Cc1[c]nc(Cc2ccccc2)nc1 + hydrogen atom, [H]	450
C-H	N#Cc1cnc([CH]c2ccccc2)nc1 + hydrogen atom, [H]	342
C-H	N#Cc1cnc(Cc2[c]cccc2)nc1 + hydrogen atom, [H]	473
C-H	N#Cc1cnc(Cc2c[c]ccc2)nc1 + hydrogen atom, [H]	471
C-H	N#Cc1cnc(Cc2cc[c]cc2)nc1 + hydrogen atom, [H]	473